## Geometry and vibrations (computed, isolated molecules, Å, at the energy minimum)

### CC[N@]1C[C@H]1C1CCC1, C8H15N

24
CC[N@]1C[C@H]1C1CCC1 C8H15N
H 2.4228 0.8134 -0.4646
H 1.5971 -1.3601 -2.4554
H -1.8001 0.5336 3.1902
H -1.0029 -0.2038 -2.7959
H -1.8636 1.4591 0.6138
C -1.6621 -0.5930 1.3153
C -1.0403 -0.4585 -1.7434
N 0.2350 -0.6663 -1.0607
C -0.5349 0.5372 -0.7667
H 0.8055 0.3469 1.5865
H -0.6061 -0.7712 3.3105
C -1.1123 0.6662 0.6092
C 2.6077 -0.0986 -1.0324
C 1.4094 -0.4439 -1.8935
H 3.4935 0.0567 -1.6467
C -0.1390 0.8478 1.7983
H -1.8353 -1.1311 -1.4520
H 1.2269 0.3569 -2.6252
H -1.1227 -1.4757 0.9744
H 2.8098 -0.9021 -0.3263
H -0.1384 1.4557 -1.1939
H 0.0540 1.8589 2.1514
H -2.7341 -0.7733 1.2704
C -1.0699 -0.0547 2.6367

Frequencies (harmonic, cm-1): 68, 90, 128, 140, 220, 234, 277, 369, 434, 469, 547, 633, 743, 784, 802, 822, 861, 910, 923, 939, 955, 984, 993, 1044, 1058, 1113, 1115, 1121, 1129, 1153, 1180, 1207, 1224, 1252, 1260, 1263, 1275, 1277, 1293, 1319, 1381, 1388, 1418, 1438, 1480, 1490, 1497, 1501, 1510, 1517, 1521, 2953, 3041, 3047, 3058, 3064, 3067, 3068, 3097, 3111, 3113, 3117, 3122, 3127, 3134, 3204
Zero-point energy: 137.3 kcal/mol
Entropy at 298.15 K (vibrations below 60 cm^-1 counted as 60): 396.8 J/(mol K)
Rotational constants (GHz): 2.781, 1.088, 0.897

### CC[N@]1C[C@@H]1C1CCC1, C8H15N

24
CC[N@]1C[C@@H]1C1CCC1 C8H15N
C 1.8209 -0.7553 -0.0153
H -0.9481 -0.9845 -2.0270
H 1.2308 1.7441 2.1195
H -0.9370 -0.8082 0.4561
H 1.0722 -1.4439 0.3939
H -1.0687 0.7825 -2.1483
C -1.0174 0.1483 -0.0602
C -1.3460 -0.0890 -1.5541
H -3.2122 -1.0577 -0.9531
H -0.0134 2.0718 -0.0768
C -2.8439 -0.0586 -1.1805
H -3.5332 0.4258 -1.8679
N 1.5166 0.6390 0.2790
H 3.4523 -2.1312 0.3176
H 1.8163 -0.8740 -1.0999
H 0.6135 0.0202 2.1615
C -2.4539 0.6977 0.1080
C 0.1143 1.0606 0.2969
C 3.1860 -1.1003 0.5475
H 3.9443 -0.4397 0.1319
H -2.9851 0.4666 1.0286
H 3.1899 -0.9804 1.6310
H -2.4690 1.7765 -0.0526
C 0.8709 0.8897 1.5642

Frequencies (harmonic, cm-1): 49, 88, 117, 147, 201, 241, 308, 327, 376, 459, 562, 637, 744, 772, 793, 816, 887, 911, 930, 937, 962, 976, 1001, 1046, 1055, 1090, 1116, 1119, 1133, 1150, 1203, 1206, 1220, 1250, 1257, 1262, 1272, 1288, 1316, 1320, 1336, 1387, 1416, 1451, 1483, 1492, 1496, 1498, 1510, 1519, 1521, 2989, 3041, 3053, 3056, 3066, 3068, 3075, 3095, 3112, 3116, 3116, 3118, 3130, 3132, 3199
Zero-point energy: 137.3 kcal/mol
Entropy at 298.15 K (vibrations below 60 cm^-1 counted as 60): 400.2 J/(mol K)
Rotational constants (GHz): 3.608, 0.890, 0.780

### Cc1ccc(-c2ccccc2)cc1C(N)=O, C14H13NO

29
Cc1ccc(-c2ccccc2)cc1C(N)=O C14H13NO
C 0.3311 1.9920 1.3981
H 2.0283 0.8002 3.9429
H -0.9128 -1.6974 -4.3877
N 1.8917 -2.4698 1.8980
C 0.5660 -0.5121 0.2808
H 3.1216 1.6303 2.8676
C 1.2500 1.1059 1.9577
C -3.2421 0.0643 -2.6760
H 1.7111 2.4876 3.5164
C 2.3195 -1.1724 1.9263
H -2.9270 0.9951 -0.7716
O 3.4254 -0.8692 2.3329
H -1.1277 2.3782 -0.1205
C -0.3377 0.3882 -0.2832
C -0.4477 1.6497 0.3003
H 0.6680 -1.4980 -0.1535
H 0.9142 -2.6776 1.8211
C 1.3501 -0.1704 1.3816
C -0.5965 -0.7562 -2.4905
H 0.4412 -1.0566 -2.4343
C -2.6844 -0.7021 -3.6935
C 2.0732 1.5333 3.1392
H 0.2324 2.9797 1.8292
C -1.1472 0.0119 -1.4613
H 2.4885 -3.1458 2.3404
H -3.2767 -0.9767 -4.5546
C -2.4797 0.4179 -1.5696
H -4.2740 0.3802 -2.7391
C -1.3586 -1.1103 -3.5972

Frequencies (harmonic, cm-1): 50, 52, 73, 85, 134, 151, 188, 208, 284, 293, 333, 348, 382, 402, 412, 421, 503, 510, 556, 587, 605, 625, 651, 710, 713, 726, 751, 776, 793, 849, 860, 877, 926, 942, 980, 990, 1006, 1017, 1022, 1045, 1063, 1072, 1092, 1102, 1121, 1173, 1176, 1201, 1239, 1288, 1301, 1315, 1325, 1357, 1381, 1422, 1428, 1480, 1487, 1496, 1524, 1549, 1609, 1623, 1631, 1651, 1658, 1755, 3052, 3124, 3136, 3173, 3177, 3179, 3183, 3190, 3192, 3198, 3209, 3596, 3732
Zero-point energy: 148.0 kcal/mol
Entropy at 298.15 K (vibrations below 60 cm^-1 counted as 60): 491.6 J/(mol K)
Rotational constants (GHz): 1.186, 0.285, 0.241

### F[C@H]1CC[C@@H]1F, C4H6F2

12
F[C@H]1CC[C@@H]1F C4H6F2
H -0.5287 -1.4595 -0.9296
H 0.9303 0.4217 -1.7761
C -0.3788 0.9673 -0.0277
C 0.8038 0.2714 -0.7098
H -1.2402 1.0698 -0.6870
F -1.7895 -0.6339 1.2186
C -0.5197 -0.2521 0.8645
H 0.0777 -0.1446 1.7692
C 0.1949 -1.0666 -0.2192
H 1.7282 0.5056 -0.1870
F -0.1456 2.1748 0.5822
H 0.8675 -1.8539 0.1019

Frequencies (harmonic, cm-1): 160, 269, 338, 432, 523, 600, 803, 815, 930, 943, 1041, 1110, 1122, 1144, 1176, 1204, 1244, 1260, 1278, 1294, 1378, 1431, 1490, 1514, 3090, 3092, 3094, 3104, 3160, 3169
Zero-point energy: 60.3 kcal/mol
Entropy at 298.15 K (vibrations below 60 cm^-1 counted as 60): 305.9 J/(mol K)
Rotational constants (GHz): 4.876, 3.449, 2.214

### CC(=O)NN1CCC(Cl)CC1, C7H13ClN2O

24
CC(=O)NN1CCC(Cl)CC1 C7H13ClN2O
Cl 0.0328 3.8932 -1.9467
H 0.6915 2.6921 0.5788
H -0.4082 0.9064 1.8699
C 0.8092 1.2925 -1.7806
H 1.7895 1.6651 -1.4807
N 0.5888 0.0181 0.2822
O -1.4822 -1.9069 0.1582
N 0.5586 -1.2406 0.8918
H -1.4623 0.5141 0.5020
H -0.6004 -4.2303 1.0101
C -0.2640 2.2966 0.2315
C -0.2539 2.2518 -1.2834
H -0.3767 -0.5011 -1.5347
H 0.7849 1.2317 -2.8680
H 1.3615 -1.4606 1.4524
H -1.0550 2.9567 0.5855
C -0.4746 0.8944 0.7832
H -1.2330 1.9543 -1.6578
H 1.3735 -0.7634 -1.4716
H -0.9313 -3.3377 2.4902
C -0.4774 -2.1225 0.8107
H 0.7416 -3.5330 1.9424
C 0.5726 -0.0857 -1.1803
C -0.2854 -3.3852 1.6153

Frequencies (harmonic, cm-1): 58, 60, 84, 108, 171, 236, 246, 261, 278, 381, 382, 413, 423, 438, 497, 542, 649, 708, 783, 802, 829, 902, 952, 959, 1001, 1012, 1043, 1048, 1058, 1131, 1136, 1167, 1172, 1209, 1254, 1285, 1294, 1302, 1331, 1341, 1372, 1385, 1393, 1405, 1416, 1478, 1481, 1495, 1497, 1514, 1519, 1524, 1750, 3017, 3018, 3054, 3055, 3057, 3079, 3098, 3100, 3111, 3116, 3137, 3157, 3645
Zero-point energy: 128.4 kcal/mol
Entropy at 298.15 K (vibrations below 60 cm^-1 counted as 60): 443.8 J/(mol K)
Rotational constants (GHz): 3.040, 0.410, 0.400

### C=Cc1cccc(CN)n1, C8H10N2

20
C=Cc1cccc(CN)n1 C8H10N2
H -2.0044 -2.6872 2.4849
H -2.1461 -0.5229 1.6973
N 0.1031 0.5527 0.3563
C 0.6738 0.9999 -0.7719
C -1.1818 -1.0298 1.6272
H 1.0816 2.7096 1.3106
H -1.1582 -2.3427 -0.7780
C 0.6278 0.2769 -1.9640
C 1.5047 3.0375 0.3723
C -0.6278 -1.4042 -0.8201
H -0.5600 -0.6394 2.4367
H -0.0817 -1.5248 -2.8938
H 2.0335 3.9783 0.3421
C 1.3743 2.2914 -0.7271
C -0.5346 -0.6170 0.3283
C -0.0319 -0.9433 -1.9839
H 1.8032 2.6275 -1.6634
H 1.1067 0.6694 -2.8501
N -1.4270 -2.4672 1.6859
H -0.5552 -2.9649 1.8107

Frequencies (harmonic, cm-1): 47, 89, 156, 176, 209, 248, 273, 420, 432, 468, 517, 576, 608, 680, 729, 766, 828, 859, 906, 924, 954, 994, 1007, 1010, 1016, 1062, 1104, 1110, 1170, 1176, 1226, 1271, 1288, 1321, 1330, 1409, 1444, 1473, 1489, 1505, 1621, 1628, 1662, 1684, 3023, 3069, 3156, 3169, 3185, 3201, 3224, 3257, 3509, 3598
Zero-point energy: 104.7 kcal/mol
Entropy at 298.15 K (vibrations below 60 cm^-1 counted as 60): 398.7 J/(mol K)
Rotational constants (GHz): 2.462, 0.925, 0.681